**Conformers, calculated (gas phase, atoms numbered as in the SMILES, hydrogens last, machine-learned potential, ±0.1 kcal/mol)**

**C=CC(=C)c1ccc(N(C(=O)OC)c2ncnc(OC)n2)cn1**

conformer	shape	relative energy (kcal/mol)
1	C1-C2-C3-C4 -175°; C2-C3-C5-C6 -130°; C7-C8-N9-C10 -67°; C8-N9-C10-O11 160°; N9-C10-O12-C13 177°	0.00
2	C1-C2-C3-C4 44°; C2-C3-C5-C6 16°; C7-C8-N9-C10 -116°; C8-N9-C10-O11 -158°; N9-C10-O12-C13 -176°	0.07
3	C1-C2-C3-C4 164°; C2-C3-C5-C6 -42°; C7-C8-N9-C10 55°; C8-N9-C10-O11 18°; N9-C10-O12-C13 -176°	0.28
4	C1-C2-C3-C4 -164°; C2-C3-C5-C6 43°; C7-C8-N9-C10 -55°; C8-N9-C10-O11 -17°; N9-C10-O12-C13 176°	0.66
5	C1-C2-C3-C4 43°; C2-C3-C5-C6 16°; C7-C8-N9-C10 -61°; C8-N9-C10-O11 154°; N9-C10-O12-C13 177°	0.68

**CC(=O)OC(C[SiH3])OC(C)=O**

conformer	shape	relative energy (kcal/mol)
1	C1-C2-O4-C5 -179°; C2-O4-C5-C6 -167°; O4-C5-C6-Si7 -179°; O4-C5-O8-C9 -142°; C5-O8-C9-C10 171°	0.00
2	C1-C2-O4-C5 -178°; C2-O4-C5-C6 -164°; O4-C5-C6-Si7 58°; O4-C5-O8-C9 -153°; C5-O8-C9-C10 173°	0.01
3	C1-C2-O4-C5 -175°; C2-O4-C5-C6 -89°; O4-C5-C6-Si7 -54°; O4-C5-O8-C9 -76°; C5-O8-C9-C10 179°	0.49
4	C1-C2-O4-C5 179°; C2-O4-C5-C6 83°; O4-C5-C6-Si7 56°; O4-C5-O8-C9 158°; C5-O8-C9-C10 -180°	1.87
5	C1-C2-O4-C5 179°; C2-O4-C5-C6 156°; O4-C5-C6-Si7 -55°; O4-C5-O8-C9 -61°; C5-O8-C9-C10 180°	3.02

**C=C[C@H](N/C=C\Cc1ccccc1)OC**

conformer	shape	relative energy (kcal/mol)
1	C1-C2-C3-N4 -20°; C2-C3-N4-C5 -69°; C3-N4-C5-C6 -160°; C5-C6-C7-C8 62°; C6-C7-C8-C9 -122°	0.00
2	C1-C2-C3-N4 123°; C2-C3-N4-C5 136°; C3-N4-C5-C6 178°; C5-C6-C7-C8 56°; C6-C7-C8-C9 44°	1.44
3	C1-C2-C3-N4 -18°; C2-C3-N4-C5 -59°; C3-N4-C5-C6 167°; C5-C6-C7-C8 -60°; C6-C7-C8-C9 -50°	1.45
4	C1-C2-C3-N4 125°; C2-C3-N4-C5 154°; C3-N4-C5-C6 155°; C5-C6-C7-C8 93°; C6-C7-C8-C9 -39°	1.57
5	C1-C2-C3-N4 127°; C2-C3-N4-C5 159°; C3-N4-C5-C6 152°; C5-C6-C7-C8 -100°; C6-C7-C8-C9 -117°	1.63

**C/N=C(\N)CCCO**

conformer	shape	relative energy (kcal/mol)
1	N2-C3-N4-H12 165°; N2-C3-C5-C6 -19°; C3-C5-C6-C7 77°; C5-C6-C7-O8 -81°; C6-C7-O8-H20 32°; hydrogen bond O8-H···N2 1.82 Å	0.00
2	N2-C3-N4-H12 161°; N2-C3-C5-C6 -91°; C3-C5-C6-C7 -54°; C5-C6-C7-O8 -51°; C6-C7-O8-H20 -64°; hydrogen bond N4-H···O8 2.19 Å	1.53
3	N2-C3-N4-H12 18°; N2-C3-C5-C6 100°; C3-C5-C6-C7 59°; C5-C6-C7-O8 51°; C6-C7-O8-H20 168°	2.26
4	N2-C3-N4-H12 164°; N2-C3-C5-C6 -113°; C3-C5-C6-C7 -107°; C5-C6-C7-O8 63°; C6-C7-O8-H20 -173°; hydrogen bond N4-H···O8 2.00 Å	2.43
5	N2-C3-N4-H12 -170°; N2-C3-C5-C6 -128°; C3-C5-C6-C7 -108°; C5-C6-C7-O8 62°; C6-C7-O8-H20 -171°; hydrogen bond N4-H···O8 2.00 Å	2.84

**COC(=O)c1ccc2c(C(=O)O)c[nH]c2c1**

conformer	shape	relative energy (kcal/mol)
1	C1-O2-C3-O4 0°; O2-C3-C5-C6 0°; C8-C9-C10-O11 0°; C9-C10-O12-H22 -180°	0.00
2	C1-O2-C3-O4 0°; O2-C3-C5-C6 -180°; C8-C9-C10-O11 0°; C9-C10-O12-H22 -180°	0.35
3	C1-O2-C3-O4 0°; O2-C3-C5-C6 1°; C8-C9-C10-O11 180°; C9-C10-O12-H22 -180°	0.41
4	C1-O2-C3-O4 0°; O2-C3-C5-C6 -180°; C8-C9-C10-O11 -180°; C9-C10-O12-H22 180°	0.68

**CC(C)(C)CC(=O)/C=C/Cc1ccccc1**

conformer	shape	relative energy (kcal/mol)
1	C1-C2-C5-C6 -179°; C2-C5-C6-O7 -89°; C5-C6-C8-C9 -179°; C8-C9-C10-C11 -1°; C9-C10-C11-C12 91°	0.00
2	C1-C2-C5-C6 -58°; C2-C5-C6-O7 -87°; C5-C6-C8-C9 -179°; C8-C9-C10-C11 1°; C9-C10-C11-C12 -90°	0.04
3	C1-C2-C5-C6 66°; C2-C5-C6-O7 -80°; C5-C6-C8-C9 4°; C8-C9-C10-C11 118°; C9-C10-C11-C12 -70°	0.17
4	C1-C2-C5-C6 -61°; C2-C5-C6-O7 1°; C5-C6-C8-C9 2°; C8-C9-C10-C11 120°; C9-C10-C11-C12 -58°	0.59
5	C1-C2-C5-C6 62°; C2-C5-C6-O7 0°; C5-C6-C8-C9 0°; C8-C9-C10-C11 121°; C9-C10-C11-C12 -79°	0.64